Computed vibrations (gas phase, harmonic)

COc1ccc(CSc2c(CCO)ccnc2S)[nH]1, C13H16N2O2S2:

Vibrational wavenumbers, cm⁻¹: 13, 34, 53, 71, 79, 102, 115, 133, 144, 180, 195, 206, 215, 229, 264, 280, 312, 328, 354, 365, 381, 395, 431, 454, 483, 489, 499, 532, 544, 615, 638, 655, 666, 710, 726, 751, 772, 783, 825, 836, 849, 880, 890, 932, 984, 987, 989, 1010, 1048, 1054, 1066, 1092, 1096, 1148, 1161, 1188, 1190, 1209, 1225, 1241, 1261, 1271, 1273, 1282, 1289, 1307, 1364, 1387, 1393, 1424, 1444, 1470, 1474, 1478, 1484, 1496, 1501, 1516, 1518, 1580, 1582, 1613, 1641, 2704, 3029, 3039, 3052, 3072, 3097, 3099, 3112, 3130, 3169, 3180, 3207, 3244, 3270, 3641, 3751
Zero-point energy: 723 kJ/mol
Entropy at 298.15 K (vibrations below 60 cm^-1 counted as 60): 589.2 J/(mol K)
Rotational constants (GHz): 0.405, 0.284, 0.271

COc1ccc(Cc2cccc3cnncc23)c(P(C)C)c1, C18H19N2OP:

Vibrational wavenumbers, cm⁻¹: 16, 28, 46, 57, 78, 95, 123, 136, 147, 168, 185, 197, 236, 241, 256, 265, 275, 279, 285, 343, 351, 391, 414, 428, 452, 458, 472, 516, 522, 550, 579, 595, 631, 678, 683, 705, 719, 732, 770, 773, 780, 817, 822, 831, 839, 882, 887, 896, 905, 918, 923, 933, 943, 956, 964, 968, 969, 997, 1072, 1075, 1097, 1102, 1165, 1180, 1183, 1206, 1213, 1216, 1234, 1263, 1274, 1296, 1300, 1315, 1321, 1331, 1333, 1342, 1363, 1413, 1440, 1462, 1467, 1469, 1473, 1478, 1479, 1484, 1491, 1504, 1506, 1516, 1518, 1605, 1615, 1637, 1649, 1662, 3017, 3021, 3029, 3032, 3060, 3090, 3117, 3119, 3131, 3133, 3158, 3161, 3172, 3173, 3173, 3186, 3203, 3206, 3220
Zero-point energy: 869 kJ/mol
Entropy at 298.15 K (vibrations below 60 cm^-1 counted as 60): 612.8 J/(mol K)
Rotational constants (GHz): 0.352, 0.172, 0.152

COc1ccc(Cc2ccon2)c(C[C@](N)(O)NO)c1, C13H17N3O4:

Vibrational wavenumbers, cm⁻¹: 30, 41, 53, 73, 82, 90, 122, 155, 171, 213, 221, 246, 269, 281, 289, 313, 324, 345, 355, 394, 410, 446, 457, 479, 500, 545, 564, 576, 587, 607, 647, 656, 675, 711, 759, 761, 791, 812, 816, 845, 871, 891, 903, 905, 907, 926, 947, 956, 966, 982, 1010, 1027, 1047, 1074, 1084, 1099, 1122, 1156, 1183, 1183, 1198, 1215, 1222, 1232, 1244, 1289, 1304, 1314, 1335, 1350, 1361, 1370, 1378, 1449, 1452, 1462, 1481, 1485, 1490, 1493, 1506, 1518, 1532, 1548, 1611, 1630, 1648, 1659, 3019, 3053, 3055, 3087, 3114, 3115, 3156, 3169, 3207, 3208, 3268, 3289, 3479, 3503, 3592, 3620, 3796
Zero-point energy: 792 kJ/mol
Entropy at 298.15 K (vibrations below 60 cm^-1 counted as 60): 575.4 J/(mol K)
Rotational constants (GHz): 0.453, 0.258, 0.190

COc1ccc(Cl)c(C#N)c1, C8H6ClNO:

Vibrational wavenumbers, cm⁻¹: 72, 124, 133, 144, 202, 253, 302, 338, 362, 392, 475, 483, 508, 570, 623, 678, 718, 719, 842, 874, 942, 977, 1061, 1094, 1157, 1183, 1188, 1222, 1270, 1294, 1355, 1433, 1482, 1509, 1516, 1524, 1621, 1647, 2283, 3028, 3099, 3168, 3207, 3221, 3231
Zero-point energy: 320 kJ/mol
Entropy at 298.15 K (vibrations below 60 cm^-1 counted as 60): 411.4 J/(mol K)
Rotational constants (GHz): 1.715, 0.643, 0.469

COc1ccc(Cl)c(CN)c1, C8H10ClNO:

Vibrational wavenumbers, cm⁻¹: 70, 96, 110, 159, 210, 232, 254, 302, 320, 355, 357, 381, 464, 544, 556, 642, 650, 724, 752, 818, 882, 888, 899, 947, 957, 1057, 1095, 1110, 1147, 1175, 1183, 1194, 1219, 1282, 1305, 1333, 1374, 1395, 1457, 1480, 1494, 1507, 1517, 1519, 1624, 1654, 1664, 3022, 3061, 3091, 3109, 3160, 3186, 3204, 3226, 3499, 3584
Zero-point energy: 446 kJ/mol
Entropy at 298.15 K (vibrations below 60 cm^-1 counted as 60): 426.8 J/(mol K)
Rotational constants (GHz): 1.802, 0.578, 0.454

COc1ccc(Cl)cc1NO, C7H8ClNO2:

Vibrational wavenumbers, cm⁻¹: 74, 98, 147, 164, 200, 219, 258, 325, 335, 369, 376, 412, 458, 541, 588, 616, 654, 726, 780, 809, 831, 887, 929, 961, 1044, 1076, 1114, 1152, 1184, 1213, 1242, 1283, 1290, 1351, 1393, 1444, 1478, 1495, 1506, 1518, 1538, 1642, 1653, 3026, 3097, 3162, 3212, 3226, 3238, 3531, 3825
Zero-point energy: 381 kJ/mol
Entropy at 298.15 K (vibrations below 60 cm^-1 counted as 60): 422.4 J/(mol K)
Rotational constants (GHz): 1.366, 0.657, 0.447